# Conformers of CC(C)[C@H](C)N=[N+]=[N-] (computed, gas phase, atoms numbered as in the SMILES, hydrogens last, ±0.1 kcal/mol)

conformer: shape | ΔE (kcal/mol)
- 1: C1-C2-C4-C5 -178°; C2-C4-N6-N7 -169° | 0.00
- 2: C1-C2-C4-C5 62°; C2-C4-N6-N7 -170° | 0.03
- 3: C1-C2-C4-C5 -179°; C2-C4-N6-N7 64° | 0.22
- 4: C1-C2-C4-C5 -67°; C2-C4-N6-N7 -172° | 0.37
- 5: C1-C2-C4-C5 -66°; C2-C4-N6-N7 94° | 0.86